Computed conformers of C[Si](C)(C)n1ccc2c(COc3ncn[nH]3)cccc21 (isolated molecules, atoms numbered as in the SMILES, hydrogens last, machine-learned potential, ±0.4 kJ/mol)

conformer	shape	relative energy (kJ/mol)
1	C1-Si2-N5-C6 0°; C8-C9-C10-O11 -68°; C9-C10-O11-C12 -78°; C10-O11-C12-N13 -14°	0.0
2	C1-Si2-N5-C6 0°; C8-C9-C10-O11 -70°; C9-C10-O11-C12 -80°; C10-O11-C12-N13 -12°	0.0
3	C1-Si2-N5-C6 -119°; C8-C9-C10-O11 -61°; C9-C10-O11-C12 -75°; C10-O11-C12-N13 -16°	0.2
4	C1-Si2-N5-C6 -1°; C8-C9-C10-O11 -70°; C9-C10-O11-C12 176°; C10-O11-C12-N13 0°	1.3